Computed bonds broken and formed (isolated molecules, 298.15 K, bond dissociation enthalpies in kcal/mol, from a machine-learned potential, ±0.5 kcal/mol)

COc1ccc(C(C)(C)C)s1 + Cl → CC(C)(C)c1ccc(Cl)s1 + CO
Broken: C-O in COc1ccc(C(C)(C)C)s1 102.1, Cl-H in Cl 103.0
Formed: C-Cl in CC(C)(C)c1ccc(Cl)s1 97.9, O-H in CO 104.7
ΔH = 205.1 - 202.6 = 2.5 kcal/mol